Isomers, calculated (isolated molecules, 298.15 K)

**C13H16N6 (±3 kJ/mol)**

isomer: ΔH relative to the lowest isomer listed (kJ/mol)
Cc1nc(CCc2cnc(N(C)C)cn2)c(C#N)[nH]1: 0.0
c1nc(CCCc2nnc[nH]2)c2c(n1)[C@@H]1CC[C@@H]1N2: 52.7
N#Cc1cc(/N=N/[C@@H]2CC[C@@H]3CCCN[C@@H]32)ncn1: 156.6
c1cc(CCc2nnc3c(n2)CCNCC3)cnn1: 176.8

**C5H10ClNO (±0.8 kJ/mol)**

CN(C)C/C(O)=C/Cl: 0.0
CN(C)C/C(O)=C\Cl: 2.2

**C6H12ClNO (±0.8 kJ/mol)**

CN(C)[C@@H](Cl)C[C@H]1CO1: 0.0
CN(C)[C@@H](Cl)C[C@@H]1CO1: 1.0

**C7H8ClNO4 (±1 kJ/mol)**

CC(=O)O[C@@H]1C(=O)NC(=O)[C@H]1CCl: 0.0
CC(=O)O[C@@H]1C(=O)NC(=O)[C@@H]1CCl: 8.0

**C13H24N2O2 (±1.1 kJ/mol)**

C=C[C@@H]1C[C@](C(=O)O)([C@H](CN)C(C)C)CCN1: 0.0
C=C[C@@H]1C[C@](C(=O)O)([C@@H](CN)C(C)C)CCN1: 10.0
C=C[C@@H]1C[C@@](C(=O)O)([C@H](CN)C(C)C)CCN1: 24.5

**C5H9BrO4 (±0.8 kJ/mol)**

CC(=O)O[C@@H](O)[C@H](O)CBr: 0.0
CC(=O)O[C@@H](O)[C@@H](O)CBr: 1.1

**C12H18ClN3 (±3 kJ/mol)**

CN(c1nccc(Cl)n1)C1CCCCCC1: 0.0
C[C@@H](c1cc(N)cnn1)[C@H]1CCC[C@@H](Cl)C1: 28.8
CC(C)[C@@]1(Cl)CCC[C@@H]1Cc1cncnn1: 81.2

**C12H19BN4O4SSi (±1.4 kJ/mol)**

C[Si@@](CCOc1ccc2snnc2c1)(CB(O)O)[C@@H](C=O)NN: 0.0
C[Si@@](CCOc1ccc2snnc2c1)(CB(O)O)[C@H](C=O)NN: 6.1